Conformers of C1CC[C@]23COCC[C@H]2CCNCC[C@H]3OC1 (computed, gas phase, atoms numbered as in the SMILES, hydrogens last, machine-learned potential, ±0.1 kcal/mol)

conformer: shape | ΔE (kcal/mol)
- 1: differs in other angles | 0.00
- 2: differs in other angles | 1.48
- 3: differs in other angles | 1.89
- 4: differs in other angles | 5.44
- 5: C3 on C4 axial; C15 on C4 equatorial; C10 on C9 axial | 8.13